Reaction enthalpies from bond strengths (calculated, gas phase, 298.15 K, bond dissociation enthalpies in kcal/mol, machine-learned potential, ±0.5 kcal/mol)

O=C(NCO)OC[N+](=O)[O-] + methane, C -> CC[N+](=O)[O-] + O=C(O)NCO: ΔH -8.6 kcal/mol
  broken: C-O in O=C(NCO)OC[N+](=O)[O-] 89.2, C-H in methane, C 104.7
  formed: C-C in CC[N+](=O)[O-] 91.1, O-H in O=C(O)NCO 111.4

O=C(NCS)OC[N+](=O)[O-] + methane, C -> CC[N+](=O)[O-] + O=C(O)NCS: ΔH -8.4 kcal/mol
  broken: C-O in O=C(NCS)OC[N+](=O)[O-] 89.2, C-H in methane, C 104.7
  formed: C-C in CC[N+](=O)[O-] 91.1, O-H in O=C(O)NCS 111.2

O=C(NC[N+](=O)[O-])OCC1CC1 + ammonia, N -> NNC[N+](=O)[O-] + O=COCC1CC1: ΔH 41.3 kcal/mol
  broken: N-C in O=C(NC[N+](=O)[O-])OCC1CC1 101.4, N-H in ammonia, N 107.2
  formed: N-N in NNC[N+](=O)[O-] 68.6, C-H in O=COCC1CC1 98.7